**Computed electron affinities of radicals (gas phase, 298.15 K, machine-learned potential, ±0.5 kcal/mol)**

| radical | anion | electron affinity (kcal/mol) |
| --- | --- | --- |
| O=C1NC(O)[C]1c1ccncc1 | O=C1NC(O)[C-]1c1ccncc1 | 60.1 |
| O=C1NC(O)[C]1C(F)F | O=C1NC(O)[C-]1C(F)F | 64.3 |
| O=C1NC(F)[C]1c1ccc([N+](=O)[O-])cc1 | O=C1NC(F)[C-]1c1ccc([N+](=O)[O-])cc1 | 69.4 |
| [O]C1NC(=O)C1C(F)F | O=C1NC([O-])C1C(F)F | 74.3 |
| [O]C1NC(=O)C1c1ccncc1 | O=C1NC([O-])C1c1ccncc1 | 74.5 |
| O=C1[N]C(O)C1c1ccncc1 | O=C1[N-]C(O)C1c1ccncc1 | 81.9 |
| O=C1[N]C(O)C1C(F)F | O=C1[N-]C(O)C1C(F)F | 82.0 |